Enthalpies of isomers of C12H12F3NO, calculated (isolated molecules, 298.15 K, from a machine-learned potential, ±1.1 kJ/mol)

| isomer | relative enthalpy (kJ/mol) |
| --- | --- |
| C=C[C@@H](N/C=C\OC(F)(F)F)c1ccccc1 | 0.0 |
| C=C[C@@H](N/C=C/OC(F)(F)F)c1ccccc1 | 10.0 |